**Geometry and vibrations (computed, gas phase, Å, at the energy minimum)**

CC(=O)C/C(=N\O)C(C)C, C7H13NO2:

Vibrational wavenumbers, cm⁻¹: 36, 52, 90, 142, 144, 198, 231, 246, 266, 272, 327, 354, 422, 430, 484, 520, 530, 590, 657, 801, 816, 894, 910, 935, 964, 977, 1017, 1039, 1089, 1136, 1180, 1196, 1251, 1283, 1324, 1338, 1352, 1401, 1406, 1415, 1426, 1463, 1470, 1484, 1495, 1502, 1514, 1520, 1695, 1771, 3036, 3038, 3052, 3065, 3068, 3112, 3114, 3119, 3122, 3124, 3139, 3169, 3844
Zero-point energy: 123.0 kcal/mol
Entropy at 298.15 K (vibrations below 60 cm^-1 counted as 60): 444.9 J/(mol K)
Rotational constants (GHz): 1.496, 1.147, 0.783

23
CC(=O)C/C(=N\O)C(C)C
C 0.133 -1.951 1.918
C 0.975 -0.775 1.507
O 2.184 -0.819 1.496
C 0.246 0.510 1.123
C -0.706 0.336 -0.028
N -1.947 0.050 0.098
O -2.324 -0.095 1.449
C -0.223 0.521 -1.443
C 0.126 1.984 -1.713
C 0.968 -0.385 -1.748
H 0.775 -2.792 2.156
H -0.558 -2.213 1.117
H -0.480 -1.679 2.776
H -0.318 0.849 1.992
H 1.007 1.245 0.875
H -3.268 -0.248 1.373
H -1.060 0.241 -2.083
H 0.967 2.312 -1.102
H 0.410 2.111 -2.757
H -0.723 2.635 -1.508
H 1.255 -0.278 -2.793
H 0.728 -1.433 -1.568
H 1.832 -0.127 -1.136

CC(=O)C/C(=N/O)[C@@H]1CO1, C6H9NO3:

Vibrational wavenumbers, cm⁻¹: 36, 77, 100, 142, 154, 218, 264, 284, 310, 343, 411, 457, 491, 564, 613, 670, 790, 821, 871, 882, 920, 973, 992, 1044, 1052, 1102, 1169, 1179, 1196, 1213, 1270, 1297, 1356, 1394, 1410, 1423, 1455, 1474, 1486, 1525, 1715, 1778, 3043, 3053, 3105, 3116, 3128, 3159, 3166, 3235, 3849
Zero-point energy: 94.0 kcal/mol
Entropy at 298.15 K (vibrations below 60 cm^-1 counted as 60): 421.2 J/(mol K)
Rotational constants (GHz): 2.043, 1.022, 0.828

19
CC(=O)C/C(=N/O)[C@@H]1CO1
C -1.108 -1.220 -2.285
C -0.906 -0.155 -1.246
O -0.677 0.999 -1.531
C -1.032 -0.601 0.203
C -0.204 0.218 1.135
N -0.812 0.904 2.025
O 0.109 1.598 2.828
C 1.277 0.142 1.031
C 2.014 0.826 -0.034
O 1.762 -0.584 -0.100
H -0.245 -1.887 -2.263
H -1.201 -0.771 -3.268
H -1.989 -1.819 -2.054
H -2.082 -0.512 0.488
H -0.750 -1.652 0.278
H -0.466 2.063 3.440
H 1.795 -0.056 1.961
H 3.048 1.089 0.144
H 1.464 1.419 -0.751

CC(=O)C/C(=N\O)[C@@H]1CO1, C6H9NO3:

Vibrational wavenumbers, cm⁻¹: 33, 61, 85, 130, 160, 196, 236, 310, 364, 374, 438, 446, 489, 550, 611, 654, 819, 833, 860, 902, 913, 966, 990, 1021, 1056, 1100, 1155, 1173, 1187, 1204, 1268, 1311, 1354, 1369, 1396, 1459, 1473, 1474, 1485, 1536, 1703, 1777, 3043, 3063, 3114, 3121, 3121, 3166, 3174, 3221, 3846
Zero-point energy: 94.0 kcal/mol
Entropy at 298.15 K (vibrations below 60 cm^-1 counted as 60): 424.6 J/(mol K)
Rotational constants (GHz): 1.884, 1.046, 0.792

19
CC(=O)C/C(=N\O)[C@@H]1CO1
C 1.942 -0.396 -1.934
C 0.612 -0.354 -1.240
O -0.340 -1.006 -1.606
C 0.499 0.590 -0.049
C -0.273 -0.021 1.078
N 0.190 -0.941 1.835
O 1.477 -1.319 1.424
C -1.655 0.411 1.375
C -2.576 0.749 0.290
O -1.960 1.776 1.073
H 2.234 0.610 -2.238
H 2.694 -0.753 -1.230
H 1.894 -1.050 -2.798
H 1.491 0.867 0.304
H -0.009 1.496 -0.381
H 1.703 -2.000 2.061
H -2.055 0.044 2.311
H -3.638 0.627 0.453
H -2.231 0.671 -0.732